Computed tautomers (isolated molecules, 298.15 K, from a machine-learned potential, ±3 kJ/mol)

tautomer A: tautomer B; ΔH (A to B) (kJ/mol); ΔG (A to B) (kJ/mol)
CN(CC#N)C(=O)Cc1ccccc1: CN(CC#N)C(O)=Cc1ccccc1; 81; 82